Conformers (computed, isolated molecules, atoms numbered as in the SMILES, hydrogens last, machine-learned potential, ±0.1 kcal/mol):

O=C(Cc1ccc(C(F)(F)F)cc1)/N=C\[SiH3]

| conformer | shape | relative energy (kcal/mol) |
| --- | --- | --- |
| 1 | O1-C2-C3-C4 107°; C2-C3-C4-C5 98°; C6-C7-C8-F9 -24°; O1-C2-N14-C15 -43° | 0.00 |
| 2 | O1-C2-C3-C4 99°; C2-C3-C4-C5 92°; C6-C7-C8-F9 145°; O1-C2-N14-C15 -54° | 0.01 |
| 3 | O1-C2-C3-C4 114°; C2-C3-C4-C5 97°; C6-C7-C8-F9 -44°; O1-C2-N14-C15 -46° | 0.01 |
| 4 | O1-C2-C3-C4 103°; C2-C3-C4-C5 91°; C6-C7-C8-F9 -7°; O1-C2-N14-C15 -51° | 0.02 |
| 5 | O1-C2-C3-C4 100°; C2-C3-C4-C5 94°; C6-C7-C8-F9 -70°; O1-C2-N14-C15 -53° | 0.03 |

O=C(O)CCC(=S)OCc1ccc(F)cc1

| conformer | shape | relative energy (kcal/mol) |
| --- | --- | --- |
| 1 | O1-C2-O3-H17 3°; O1-C2-C4-C5 -116°; C2-C4-C5-C6 63°; C4-C5-C6-S7 102°; C5-C6-O8-C9 173° | 0.00 |
| 2 | O1-C2-O3-H17 1°; O1-C2-C4-C5 8°; C2-C4-C5-C6 62°; C4-C5-C6-S7 -168°; C5-C6-O8-C9 -175° | 0.33 |
| 3 | O1-C2-O3-H17 -2°; O1-C2-C4-C5 103°; C2-C4-C5-C6 -55°; C4-C5-C6-S7 126°; C5-C6-O8-C9 172° | 0.58 |
| 4 | O1-C2-O3-H17 0°; O1-C2-C4-C5 -2°; C2-C4-C5-C6 177°; C4-C5-C6-S7 101°; C5-C6-O8-C9 178° | 0.93 |